## Bonds broken and formed, calculated (isolated molecules, 298.15 K, bond dissociation enthalpies in kcal/mol, ±0.6 kcal/mol)

CP(C)c1cccc(C(O)C2CNc3cnccc32)c1 + hydrogen chloride (Cl) → CP(C)c1cccc(C(O)C2c3ccncc3NC2Cl)c1 + hydrogen ([H][H]): ΔH 11.8 kcal/mol
  broken: C-H in CP(C)c1cccc(C(O)C2CNc3cnccc32)c1 90.7, Cl-H in hydrogen chloride (Cl) 103.0
  formed: C-Cl in CP(C)c1cccc(C(O)C2c3ccncc3NC2Cl)c1 77.8, H-H in hydrogen ([H][H]) 104.1

CP(C)c1cccc(CNc2ccccn2)c1 + hydrogen ([H][H]) → dimethylphosphinobenzene (CP(C)c1ccccc1) + CNc1ccccn1: ΔH -5.4 kcal/mol
  broken: C-C in CP(C)c1cccc(CNc2ccccn2)c1 94.0, H-H in hydrogen ([H][H]) 104.1
  formed: C-H in dimethylphosphinobenzene (CP(C)c1ccccc1) 112.2, C-H in CNc1ccccn1 91.3

CP(C)c1cccnn1 + ammonia (N) → Nc1cccnn1 + CPC: ΔH 3.1 kcal/mol
  broken: C-P in CP(C)c1cccnn1 82.1, N-H in ammonia (N) 107.2
  formed: C-N in Nc1cccnn1 106.1, P-H in CPC 80.1